Conformers of CSc1cnc(O)cn1 (calculated, gas phase, atoms numbered as in the SMILES, hydrogens last, ±0.4 kJ/mol)

{"conformer": "1", "shape": "C1-S2-C3-C4 -180°; N5-C6-O7-H14 0°", "relative_energy_kj_per_mol": 0.00}
{"conformer": "2", "shape": "C1-S2-C3-C4 -180°; N5-C6-O7-H14 -180°", "relative_energy_kj_per_mol": 17.86}